# Bond dissociation enthalpies of OCN1C=CCC1 (computed, isolated molecules, 298.15 K, ±0.4 kcal/mol)

bond: radicals formed | bond dissociation enthalpy (kcal/mol)
C-O: hydroxyl radical ([OH]) + [CH2]N1C=CCC1 | 88.5
C-N: [CH2]O + C1=C[N]CC1 | 66.1
O-H: [O]CN1C=CCC1 + hydrogen atom ([H]) | 104.9
C-H: O[CH]N1C=CCC1 + hydrogen atom ([H]) | 92.9
C-H: OCN1[C]=CCC1 + hydrogen atom ([H]) | 116.7
C-H: OCN1C=[C]CC1 + hydrogen atom ([H]) | 116.7
C-H: OCN1C=C[CH]C1 + hydrogen atom ([H]) | 82.3
C-H: OCN1[CH]CC=C1 + hydrogen atom ([H]) | 90.3